Conformers, calculated (gas phase, atoms numbered as in the SMILES, hydrogens last, machine-learned potential, ±0.1 kcal/mol)

C=C[C@H](N)OC(=O)CN:

{"conformer": "1", "shape": "C1-C2-C3-N4 -17°; C2-C3-N4-H14 177°; C2-C3-O5-C6 -165°; C3-O5-C6-O7 -1°; O5-C6-C8-N9 161°", "relative_energy_kcal_per_mol": 0.00}
{"conformer": "2", "shape": "C1-C2-C3-N4 -122°; C2-C3-N4-H14 180°; C2-C3-O5-C6 -167°; C3-O5-C6-O7 -1°; O5-C6-C8-N9 -179°", "relative_energy_kcal_per_mol": 0.13}
{"conformer": "3", "shape": "C1-C2-C3-N4 -17°; C2-C3-N4-H14 177°; C2-C3-O5-C6 -165°; C3-O5-C6-O7 0°; O5-C6-C8-N9 -6°", "relative_energy_kcal_per_mol": 0.46}
{"conformer": "4", "shape": "C1-C2-C3-N4 118°; C2-C3-N4-H14 178°; C2-C3-O5-C6 -90°; C3-O5-C6-O7 0°; O5-C6-C8-N9 179°", "relative_energy_kcal_per_mol": 0.86}
{"conformer": "5", "shape": "C1-C2-C3-N4 -17°; C2-C3-N4-H14 177°; C2-C3-O5-C6 -163°; C3-O5-C6-O7 -2°; O5-C6-C8-N9 -34°", "relative_energy_kcal_per_mol": 1.25}

19
C=C[C@H](N)OC(=O)CN conformer 1, 0.00 kcal/mol
C 1.0549 -0.7230 -3.2555
C 1.1903 -0.6705 -1.9335
C 0.0451 -0.7440 -0.9726
N -1.2083 -0.4876 -1.5784
O 0.4012 0.2216 0.0839
C -0.3042 0.1056 1.2125
O -1.1865 -0.7009 1.3850
C 0.1656 1.0782 2.2634
N -0.8654 1.2499 3.2695
H 0.0812 -0.8236 -3.7122
H 1.9200 -0.6794 -3.9002
H 2.1680 -0.5865 -1.4776
H 0.0015 -1.7156 -0.4824
H -1.9572 -0.5904 -0.9098
H -1.2371 0.4345 -1.9905
H 1.1128 0.6718 2.6401
H 0.3969 2.0248 1.7779
H -0.4680 1.5770 4.1376
H -1.3108 0.3581 3.4428

19
C=C[C@H](N)OC(=O)CN conformer 2, 0.13 kcal/mol
C 2.6908 0.4638 1.9595
C 1.8487 1.0380 1.1065
C 1.2203 0.3083 -0.0328
N 1.5300 0.9169 -1.2784
O -0.2217 0.3051 0.2727
C -0.9591 -0.5223 -0.4759
O -0.5145 -1.2214 -1.3551
C -2.4221 -0.4633 -0.0812
N -3.2969 -1.3424 -0.8224
H 2.9542 -0.5810 1.8672
H 3.1411 1.0221 2.7664
H 1.5862 2.0852 1.2045
H 1.5335 -0.7323 -0.0600
H 1.1062 0.4105 -2.0422
H 1.2436 1.8851 -1.3065
H -2.4863 -0.6847 0.9838
H -2.7498 0.5706 -0.1937
H -2.9985 -2.3009 -0.6999
H -3.2058 -1.1571 -1.8124

19
C=C[C@H](N)OC(=O)CN conformer 3, 0.46 kcal/mol
C -2.4227 0.8838 -1.9555
C -1.3684 1.0748 -1.1673
C -0.1783 0.1690 -1.1273
N -0.4236 -1.0999 -1.7037
O 0.1843 0.1126 0.3020
C 1.4020 -0.3842 0.5484
O 2.1618 -0.7670 -0.3092
C 1.7389 -0.4425 2.0288
N 0.8169 0.1446 2.9761
H -2.4727 0.0371 -2.6241
H -3.2451 1.5836 -1.9538
H -1.3140 1.9354 -0.5136
H 0.6784 0.6175 -1.6281
H 0.4138 -1.6629 -1.7019
H -1.1727 -1.5846 -1.2303
H 1.8789 -1.4984 2.2624
H 2.7201 0.0190 2.1328
H 0.7017 1.1310 2.7888
H -0.0994 -0.2689 2.8754

19
C=C[C@H](N)OC(=O)CN conformer 4, 0.86 kcal/mol
C -1.0416 1.9526 -1.0462
C -1.3134 0.7780 -1.6061
C -1.0862 -0.5569 -0.9637
N -2.3255 -1.2403 -0.8100
O -0.4369 -0.3893 0.3299
C 0.9070 -0.3944 0.3327
O 1.5930 -0.5346 -0.6467
C 1.4397 -0.2043 1.7404
N 2.8794 -0.2075 1.8579
H -0.6111 2.0216 -0.0578
H -1.2452 2.8742 -1.5701
H -1.7504 0.7241 -2.5947
H -0.4162 -1.1564 -1.5767
H -2.1960 -2.1546 -0.4020
H -2.9627 -0.7099 -0.2324
H 1.0382 0.7352 2.1210
H 1.0117 -0.9885 2.3649
H 3.2484 -1.0718 1.4836
H 3.2680 0.5230 1.2761

CCC#CB(O)O:

{"conformer": "1", "shape": "C4-B5-O6-H13 0°; C4-B5-O7-H14 -180°", "relative_energy_kcal_per_mol": 0.00}
{"conformer": "2", "shape": "C4-B5-O6-H13 -180°; C4-B5-O7-H14 0°", "relative_energy_kcal_per_mol": 0.05}
{"conformer": "3", "shape": "C4-B5-O6-H13 0°; C4-B5-O7-H14 0°", "relative_energy_kcal_per_mol": 0.48}

14
CCC#CB(O)O conformer 1, 0.00 kcal/mol
C -2.2231 1.1547 0.5777
C -0.7774 1.2556 1.0622
C 0.1077 0.3417 0.3442
C 0.7994 -0.4269 -0.2896
B 1.7068 -1.4017 -1.0460
O 2.8828 -1.8490 -0.5145
O 1.3412 -1.8403 -2.2764
H -2.8555 1.8520 1.1239
H -2.2867 1.3855 -0.4833
H -2.6070 0.1479 0.7272
H -0.4082 2.2734 0.9292
H -0.7221 1.0394 2.1297
H 3.0516 -1.4850 0.3545
H 1.9904 -2.4472 -2.6388

14
CCC#CB(O)O conformer 2, 0.05 kcal/mol
C -2.3757 0.5428 -0.6884
C -1.5668 0.7593 0.5893
C -0.2071 0.2361 0.4859
C 0.9169 -0.2096 0.3922
B 2.3354 -0.7659 0.2366
O 3.0445 -1.1139 1.3393
O 2.9126 -0.9244 -0.9914
H -3.3828 0.9387 -0.5720
H -1.9035 1.0439 -1.5308
H -2.4469 -0.5177 -0.9206
H -1.5121 1.8235 0.8229
H -2.0628 0.2794 1.4336
H 3.9147 -1.4440 1.1051
H 2.3336 -0.6481 -1.7016

14
CCC#CB(O)O conformer 3, 0.48 kcal/mol
C 2.3983 0.1852 -0.5686
C 1.2216 1.1472 -0.4152
C -0.0176 0.4617 -0.0562
C -1.0344 -0.1278 0.2463
B -2.3347 -0.8533 0.6330
O -3.5567 -0.3132 0.3878
O -2.3269 -2.0689 1.2394
H 3.2987 0.7306 -0.8444
H 2.5862 -0.3432 0.3636
H 2.1916 -0.5527 -1.3407
H 1.4412 1.8890 0.3538
H 1.0631 1.6973 -1.3435
H -3.4921 0.5398 -0.0406
H -1.4384 -2.3916 1.3853

COCC[C@H](O)[C@H](O)C1CC1:

{"conformer": "1", "shape": "C1-O2-C3-C4 -179°; O2-C3-C4-C5 60°; C3-C4-C5-O6 -73°; C4-C5-O6-H20 46°; C4-C5-C7-O8 175°; hydrogen bond O6-H···O2 1.95 Å; hydrogen bond O8-H···O6 2.08 Å", "relative_energy_kcal_per_mol": 0.00}
{"conformer": "2", "shape": "C1-O2-C3-C4 -176°; O2-C3-C4-C5 80°; C3-C4-C5-O6 71°; C4-C5-O6-H20 172°; C4-C5-C7-O8 -52°; hydrogen bond O8-H···O2 1.95 Å", "relative_energy_kcal_per_mol": 0.15}
{"conformer": "3", "shape": "C1-O2-C3-C4 -176°; O2-C3-C4-C5 79°; C3-C4-C5-O6 64°; C4-C5-O6-H20 73°; C4-C5-C7-O8 -48°; hydrogen bond O8-H···O2 1.94 Å", "relative_energy_kcal_per_mol": 0.48}
{"conformer": "4", "shape": "C1-O2-C3-C4 -72°; O2-C3-C4-C5 -43°; C3-C4-C5-O6 -42°; C4-C5-O6-H20 67°; C4-C5-C7-O8 64°; hydrogen bond O6-H···O2 2.27 Å; hydrogen bond O8-H···O6 2.24 Å", "relative_energy_kcal_per_mol": 1.18}
{"conformer": "5", "shape": "C1-O2-C3-C4 169°; O2-C3-C4-C5 -57°; C3-C4-C5-O6 68°; C4-C5-O6-H20 -47°; C4-C5-C7-O8 67°; hydrogen bond O6-H···O2 1.97 Å", "relative_energy_kcal_per_mol": 1.75}

COCC[C@H](O)[C@@H](O)C1CC1:

{"conformer": "1", "shape": "C1-O2-C3-C4 -180°; O2-C3-C4-C5 60°; C3-C4-C5-O6 -70°; C4-C5-O6-H20 45°; C4-C5-C7-O8 172°; hydrogen bond O6-H···O2 1.93 Å; hydrogen bond O8-H···O6 2.06 Å", "relative_energy_kcal_per_mol": 0.00}
{"conformer": "2", "shape": "C1-O2-C3-C4 178°; O2-C3-C4-C5 -55°; C3-C4-C5-O6 72°; C4-C5-O6-H20 -44°; C4-C5-C7-O8 178°; hydrogen bond O6-H···O2 1.96 Å; hydrogen bond O8-H···O6 2.12 Å", "relative_energy_kcal_per_mol": 0.30}
{"conformer": "3", "shape": "C1-O2-C3-C4 78°; O2-C3-C4-C5 60°; C3-C4-C5-O6 -66°; C4-C5-O6-H20 49°; C4-C5-C7-O8 175°; hydrogen bond O6-H···O2 1.95 Å; hydrogen bond O8-H···O6 2.11 Å", "relative_energy_kcal_per_mol": 0.96}
{"conformer": "4", "shape": "C1-O2-C3-C4 176°; O2-C3-C4-C5 -66°; C3-C4-C5-O6 -62°; C4-C5-O6-H20 -75°; C4-C5-C7-O8 65°; hydrogen bond O6-H···O8 2.25 Å", "relative_energy_kcal_per_mol": 1.41}
{"conformer": "5", "shape": "C1-O2-C3-C4 176°; O2-C3-C4-C5 71°; C3-C4-C5-O6 55°; C4-C5-O6-H20 -104°; C4-C5-C7-O8 84°; hydrogen bond O6-H···O8 2.02 Å; hydrogen bond O8-H···O2 1.84 Å", "relative_energy_kcal_per_mol": 1.59}